Computed bond strengths of NCCOC(=O)C(O)C(=O)O (isolated molecules, 298.15 K, ±0.5 kcal/mol)

bond: radicals formed | bond dissociation enthalpy (kcal/mol)
- O-H: NCCOC(=O)C([O])C(=O)O + hydrogen atom, [H] | 112.7
- O-H: NCCOC(=O)C(O)C([O])=O + hydrogen atom, [H] | 112.2
- C-O: NCCOC(=O)C(O)[C]=O + hydroxyl radical, [OH] | 110.2
- C-O: NCC[O] + O=[C]C(O)C(=O)O | 102.8
- N-H: [NH]CCOC(=O)C(O)C(=O)O + hydrogen atom, [H] | 102.2
- C-H: NC[CH]OC(=O)C(O)C(=O)O + hydrogen atom, [H] | 99.9
- C-O: [CH2]CN + [O]C(=O)C(O)C(=O)O | 95.3
- C-H: N[CH]COC(=O)C(O)C(=O)O + hydrogen atom, [H] | 91.0
- C-N: amino radical, [NH2] + [CH2]COC(=O)C(O)C(=O)O | 88.7
- C-O: NCCOC(=O)[CH]C(=O)O + hydroxyl radical, [OH] | 88.1
- C-C: [CH2]N + [CH2]OC(=O)C(O)C(=O)O | 86.0
- C-H: NCCOC(=O)[C](O)C(=O)O + hydrogen atom, [H] | 84.5
- C-C: NCCO[C]=O + O=C(O)[CH]O | 76.2
- C-C: NCCOC(=O)[CH]O + O=[C]O | 75.9